**Calculated conformers (gas phase, atoms numbered as in the SMILES, hydrogens last, ±0.4 kJ/mol)**

**Br[C@@]12CCCO[C@@H]1N[C@H](SCc1cnno1)CC2**

conformer: shape, ΔE (kJ/mol)
1: N8-C9-S10-C11 92°; C9-S10-C11-C12 -65°; S10-C11-C12-C13 104°; Br1 on C2 equatorial; C18 on C2 axial; N8 on C7 equatorial; Br1 on C2 axial; C3 on C2 equatorial; O6 on C7 axial; S10 on C9 axial, 0.00
2: N8-C9-S10-C11 168°; C9-S10-C11-C12 -55°; S10-C11-C12-C13 -75°, 16.60
3: N8-C9-S10-C11 -70°; C9-S10-C11-C12 151°; S10-C11-C12-C13 -107°, 17.02
4: N8-C9-S10-C11 71°; C9-S10-C11-C12 67°; S10-C11-C12-C13 69°, 17.53
5: N8-C9-S10-C11 58°; C9-S10-C11-C12 66°; S10-C11-C12-C13 -94°, 18.41

**Br[C@@]12CCCO[C@H]1N[C@@H](SCc1cnno1)CC2**

1: N8-C9-S10-C11 50°; C9-S10-C11-C12 -97°; S10-C11-C12-C13 99°; Br1 on C2 axial; C18 on C2 equatorial; N8 on C7 equatorial; Br1 on C2 axial; C3 on C2 equatorial; O6 on C7 equatorial; S10 on C9 equatorial, 0.00
2: N8-C9-S10-C11 57°; C9-S10-C11-C12 111°; S10-C11-C12-C13 110°; Br1 on C2 axial; C18 on C2 equatorial; N8 on C7 equatorial; Br1 on C2 axial; C3 on C2 equatorial; O6 on C7 equatorial; S10 on C9 equatorial, 4.30
3: N8-C9-S10-C11 49°; C9-S10-C11-C12 -93°; S10-C11-C12-C13 -16°; Br1 on C2 axial; C18 on C2 equatorial; N8 on C7 equatorial; Br1 on C2 axial; C3 on C2 equatorial; O6 on C7 equatorial; S10 on C9 equatorial, 6.37

**Br[C@@]12CCCO[C@H]1N[C@H](SCc1cnno1)CC2**

1: N8-C9-S10-C11 47°; C9-S10-C11-C12 -99°; S10-C11-C12-C13 97°; Br1 on C2 axial; C18 on C2 equatorial; N8 on C7 equatorial; Br1 on C2 axial; C3 on C2 equatorial; O6 on C7 equatorial; S10 on C9 axial, 0.00
2: N8-C9-S10-C11 47°; C9-S10-C11-C12 61°; S10-C11-C12-C13 -102°; Br1 on C2 axial; C18 on C2 equatorial; N8 on C7 equatorial; Br1 on C2 axial; C3 on C2 equatorial; O6 on C7 equatorial; S10 on C9 axial, 3.59
3: N8-C9-S10-C11 -36°; C9-S10-C11-C12 -59°; S10-C11-C12-C13 117°, 29.51
4: N8-C9-S10-C11 -97°; C9-S10-C11-C12 82°; S10-C11-C12-C13 40°; Br1 on C2 axial; C18 on C2 equatorial; N8 on C7 equatorial; Br1 on C2 axial; C3 on C2 equatorial; O6 on C7 equatorial; S10 on C9 axial, 30.22
5: N8-C9-S10-C11 50°; C9-S10-C11-C12 61°; S10-C11-C12-C13 -108°, 35.75